# Electron affinities of radicals, computed (gas phase, 298.15 K, ±2 kJ/mol)

radical: anion; electron affinity (kJ/mol)
[O]C(=O)CNC(=O)OCCl: O=C([O-])CNC(=O)OCCl; 402
O=C(O)[CH]NC(=O)OCCl: O=C(O)[CH-]NC(=O)OCCl; 190
O=C(O)C[N]C(=O)OCCl: O=C(O)C[N-]C(=O)OCCl; 376